# Bond lengths and angles, computed (gas phase, atoms numbered as in the SMILES, hydrogens last)

## O=C(OC[N+](=O)[O-])[C@H](O)Br

{"bond": "O1=C2", "length_angstrom": 1.198}
{"bond": "C2-O3", "length_angstrom": 1.348}
{"bond": "O3-C4", "length_angstrom": 1.391}
{"bond": "C4-N5", "length_angstrom": 1.511}
{"bond": "N5=O6", "length_angstrom": 1.213}
{"bond": "N5-O7", "length_angstrom": 1.218}
{"bond": "C2-C8", "length_angstrom": 1.510}
{"bond": "C8-O9", "length_angstrom": 1.358}
{"bond": "C8-Br10", "length_angstrom": 1.986}
{"bond": "C4-H11", "length_angstrom": 1.085}
{"bond": "C4-H12", "length_angstrom": 1.082}
{"bond": "C8-H13", "length_angstrom": 1.083}
{"bond": "O9-H14", "length_angstrom": 0.967}

{"angle": "O1-C2-O3", "value_degrees": 124.9}
{"angle": "O1-C2-C8", "value_degrees": 122.8}
{"angle": "O3-C2-C8", "value_degrees": 112.3}
{"angle": "C2-O3-C4", "value_degrees": 114.7}
{"angle": "O3-C4-N5", "value_degrees": 110.7}
{"angle": "C4-N5-O6", "value_degrees": 118.8}
{"angle": "C4-N5-O7", "value_degrees": 114.1}
{"angle": "O6-N5-O7", "value_degrees": 127.1}
{"angle": "C2-C8-O9", "value_degrees": 111.4}
{"angle": "C2-C8-Br10", "value_degrees": 104.3}
{"angle": "O9-C8-Br10", "value_degrees": 112.7}

## C[Si](C)(C)CC(=O)[C@H]1CC[C@H](O)[C@]1(F)NC[C@@H]1C[C@H](C(F)(F)F)O1

{"bond": "C1-Si2", "length_angstrom": 1.867}
{"bond": "Si2-C3", "length_angstrom": 1.866}
{"bond": "Si2-C4", "length_angstrom": 1.861}
{"bond": "Si2-C5", "length_angstrom": 1.908}
{"bond": "C5-C6", "length_angstrom": 1.488}
{"bond": "C6=O7", "length_angstrom": 1.220}
{"bond": "C6-C8", "length_angstrom": 1.524}
{"bond": "C8-C9", "length_angstrom": 1.539}
{"bond": "C9-C10", "length_angstrom": 1.547}
{"bond": "C10-C11", "length_angstrom": 1.521}
{"bond": "C11-O12", "length_angstrom": 1.414}
{"bond": "C11-C13", "length_angstrom": 1.526}
{"bond": "C13-F14", "length_angstrom": 1.438}
{"bond": "C13-N15", "length_angstrom": 1.402}
{"bond": "N15-C16", "length_angstrom": 1.457}
{"bond": "C16-C17", "length_angstrom": 1.519}
{"bond": "C17-C18", "length_angstrom": 1.537}
{"bond": "C18-C19", "length_angstrom": 1.530}
{"bond": "C19-C20", "length_angstrom": 1.511}
{"bond": "C20-F21", "length_angstrom": 1.337}
{"bond": "C20-F22", "length_angstrom": 1.340}
{"bond": "C20-F23", "length_angstrom": 1.332}
{"bond": "C19-O24", "length_angstrom": 1.428}
{"bond": "C13-C8", "length_angstrom": 1.529}
{"bond": "O24-C17", "length_angstrom": 1.457}
{"bond": "C1-H25", "length_angstrom": 1.091}
{"bond": "C1-H26", "length_angstrom": 1.091}
{"bond": "C1-H27", "length_angstrom": 1.091}
{"bond": "C3-H28", "length_angstrom": 1.092}
{"bond": "C3-H29", "length_angstrom": 1.091}
{"bond": "C3-H30", "length_angstrom": 1.090}
{"bond": "C4-H31", "length_angstrom": 1.091}
{"bond": "C4-H32", "length_angstrom": 1.090}
{"bond": "C4-H33", "length_angstrom": 1.091}
{"bond": "C5-H34", "length_angstrom": 1.090}
{"bond": "C5-H35", "length_angstrom": 1.091}
{"bond": "C8-H36", "length_angstrom": 1.091}
{"bond": "C9-H37", "length_angstrom": 1.088}
{"bond": "C9-H38", "length_angstrom": 1.087}
{"bond": "C10-H39", "length_angstrom": 1.089}
{"bond": "C10-H40", "length_angstrom": 1.087}
{"bond": "C11-H41", "length_angstrom": 1.093}
{"bond": "O12-H42", "length_angstrom": 0.964}
{"bond": "N15-H43", "length_angstrom": 1.014}
{"bond": "C16-H44", "length_angstrom": 1.091}
{"bond": "C16-H45", "length_angstrom": 1.091}
{"bond": "C17-H46", "length_angstrom": 1.092}
{"bond": "C18-H47", "length_angstrom": 1.084}
{"bond": "C18-H48", "length_angstrom": 1.086}
{"bond": "C19-H49", "length_angstrom": 1.091}

{"angle": "C1-Si2-C3", "value_degrees": 109.2}
{"angle": "C1-Si2-C4", "value_degrees": 111.0}
{"angle": "C1-Si2-C5", "value_degrees": 105.5}
{"angle": "C3-Si2-C4", "value_degrees": 110.4}
{"angle": "C3-Si2-C5", "value_degrees": 111.9}
{"angle": "C4-Si2-C5", "value_degrees": 108.7}
{"angle": "Si2-C5-C6", "value_degrees": 114.1}
{"angle": "C5-C6-O7", "value_degrees": 120.8}
{"angle": "C5-C6-C8", "value_degrees": 121.0}
{"angle": "O7-C6-C8", "value_degrees": 118.2}
{"angle": "C6-C8-C9", "value_degrees": 119.6}
{"angle": "C6-C8-C13", "value_degrees": 111.0}
{"angle": "C9-C8-C13", "value_degrees": 104.4}
{"angle": "C8-C9-C10", "value_degrees": 106.2}

## CS(=O)(=O)C/C=C/C(=O)CS

{"bond": "C1-S2", "length_angstrom": 1.764}
{"bond": "S2=O3", "length_angstrom": 1.432}
{"bond": "S2=O4", "length_angstrom": 1.434}
{"bond": "S2-C5", "length_angstrom": 1.789}
{"bond": "C5-C6", "length_angstrom": 1.488}
{"bond": "C6=C7", "length_angstrom": 1.336}
{"bond": "C7-C8", "length_angstrom": 1.479}
{"bond": "C8=O9", "length_angstrom": 1.216}
{"bond": "C8-C10", "length_angstrom": 1.511}
{"bond": "C10-S11", "length_angstrom": 1.818}
{"bond": "C1-H12", "length_angstrom": 1.088}
{"bond": "C1-H13", "length_angstrom": 1.087}
{"bond": "C1-H14", "length_angstrom": 1.087}
{"bond": "C5-H15", "length_angstrom": 1.092}
{"bond": "C5-H16", "length_angstrom": 1.088}
{"bond": "C6-H17", "length_angstrom": 1.083}
{"bond": "C7-H18", "length_angstrom": 1.084}
{"bond": "C10-H19", "length_angstrom": 1.088}
{"bond": "C10-H20", "length_angstrom": 1.085}
{"bond": "S11-H21", "length_angstrom": 1.338}

{"angle": "C1-S2-O3", "value_degrees": 108.6}
{"angle": "C1-S2-O4", "value_degrees": 108.1}
{"angle": "C1-S2-C5", "value_degrees": 104.0}
{"angle": "O3-S2-O4", "value_degrees": 120.4}
{"angle": "O3-S2-C5", "value_degrees": 107.4}
{"angle": "O4-S2-C5", "value_degrees": 107.0}
{"angle": "S2-C5-C6", "value_degrees": 111.1}
{"angle": "C5-C6-C7", "value_degrees": 123.2}
{"angle": "C6-C7-C8", "value_degrees": 124.8}
{"angle": "C7-C8-O9", "value_degrees": 120.0}
{"angle": "C7-C8-C10", "value_degrees": 120.0}
{"angle": "O9-C8-C10", "value_degrees": 120.0}
{"angle": "C8-C10-S11", "value_degrees": 109.8}